Calculated bond dissociation enthalpies (isolated molecules, 298.15 K, some bonds left out, from a machine-learned potential, ±0.5 kcal/mol)

**C=CC(C)CCC**

bond: radicals formed, bond dissociation enthalpy (kcal/mol)
C-H: [CH]=CC(C)CCC + [H] (hydrogen atom), 111.3
C-H: C=[C]C(C)CCC + [H] (hydrogen atom), 107.8
C-H: [CH2]C(C=C)CCC + [H] (hydrogen atom), 102.0
C-H: [CH2]CCC(C)C=C + [H] (hydrogen atom), 101.2
C-H: C=CC(C)[CH]CC + [H] (hydrogen atom), 99.1
C-C: [CH]=C (vinyl radical) + C[CH]CCC, 99.1
C-H: C=CC(C)C[CH]C + [H] (hydrogen atom), 98.5
C-C: [CH2]CC(C)C=C + [CH3] (methyl radical), 89.2
C-C: [CH2]C(C)C=C + [CH2]C (ethyl radical), 89.0
C-H: C=C[C](C)CCC + [H] (hydrogen atom), 83.2
C-C: C=C[CH]CCC + [CH3] (methyl radical), 74.8
C-C: C=C[CH]C + [CH2]CC, 73.4

**O=C(NC[N+](=O)[O-])OC[N+](=O)[O-]**

N-H: O=C([N]C[N+](=O)[O-])OC[N+](=O)[O-] + [H] (hydrogen atom), 113.2
C-N: O=[C]OC[N+](=O)[O-] + [NH]C[N+](=O)[O-], 104.5
C-O: O=[C]NC[N+](=O)[O-] + [O]C[N+](=O)[O-], 100.8
C-H: O=C(NC[N+](=O)[O-])O[CH][N+](=O)[O-] + [H] (hydrogen atom), 100.8
C-N: [NH]C(=O)OC[N+](=O)[O-] + [CH2][N+](=O)[O-], 98.1
C-H: O=C(N[CH][N+](=O)[O-])OC[N+](=O)[O-] + [H] (hydrogen atom), 90.2
C-O: [O]C(=O)NC[N+](=O)[O-] + [CH2][N+](=O)[O-], 89.8
C-N: [CH2]OC(=O)NC[N+](=O)[O-] + O=[N+][O-], 58.9
C-N: [CH2]NC(=O)OC[N+](=O)[O-] + O=[N+][O-], 55.2

**C=CC1CC1F**

C-F: C=CC1[CH]C1 + [F] (fluorine atom), 118.6
C-H: [CH]=CC1CC1F + [H] (hydrogen atom), 111.2
C-C: [CH]=C (vinyl radical) + FC1[CH]C1, 109.6
C-H: C=CC1[CH]C1F + [H] (hydrogen atom), 108.2
C-H: C=[C]C1CC1F + [H] (hydrogen atom), 107.0
C-H: C=CC1C[C]1F + [H] (hydrogen atom), 106.5
C-H: C=C[C]1CC1F + [H] (hydrogen atom), 95.8

**CC(C)(C)C1c2cc(CN)cnc2CC1(S)OC(F)(F)F**

C-F: CC(C)(C)C1c2cc(CN)cnc2CC1(S)O[C](F)F + [F] (fluorine atom), 125.7
C-H: CC(C)(C)C1c2[c]c(CN)cnc2CC1(S)OC(F)(F)F + [H] (hydrogen atom), 111.8
C-H: CC(C)(C)C1c2cc(CN)[c]nc2CC1(S)OC(F)(F)F + [H] (hydrogen atom), 107.6
C-H: [CH2]C(C)(C)C1c2cc(CN)cnc2CC1(S)OC(F)(F)F + [H] (hydrogen atom), 102.0
N-H: CC(C)(C)C1c2cc(C[NH])cnc2CC1(S)OC(F)(F)F + [H] (hydrogen atom), 100.7
C-C: CC(C)(C)C1c2c[c]cnc2CC1(S)OC(F)(F)F + [CH2]N, 96.5
C-O: CC(C)(C)C1c2cc(CN)cnc2CC1([O])S + F[C](F)F, 94.2
C-H: CC(C)(C)C1c2cc(CN)cnc2[CH]C1(S)OC(F)(F)F + [H] (hydrogen atom), 90.3
S-H: CC(C)(C)C1c2cc(CN)cnc2CC1([S])OC(F)(F)F + [H] (hydrogen atom), 87.4
C-H: CC(C)(C)[C]1c2cc(CN)cnc2CC1(S)OC(F)(F)F + [H] (hydrogen atom), 85.7
C-O: CC(C)(C)C1[C](S)Cc2ncc(CN)cc21 + [O]C(F)(F)F, 85.6
C-C: [CH3] (methyl radical) + C[C](C)C1c2cc(CN)cnc2CC1(S)OC(F)(F)F, 82.5
C-H: CC(C)(C)C1c2cc([CH]N)cnc2CC1(S)OC(F)(F)F + [H] (hydrogen atom), 80.3
C-N: [CH2]c1cnc2c(c1)C(C(C)(C)C)C(S)(OC(F)(F)F)C2 + [NH2] (amino radical), 74.3
C-C: C[C](C)C (tert-butyl radical) + NCc1cnc2c(c1)[CH]C(S)(OC(F)(F)F)C2, 71.1
C-S: CC(C)(C)C1[C](OC(F)(F)F)Cc2ncc(CN)cc21 + [SH] (sulfanyl radical), 66.6

**OOCCOC(F)(F)F**

C-F: OOCCO[C](F)F + [F] (fluorine atom), 128.5
C-O: [O]CCOO + F[C](F)F, 104.6
C-H: OOC[CH]OC(F)(F)F + [H] (hydrogen atom), 99.0
C-O: [CH2]COO + [O]C(F)(F)F, 98.8
O-H: [O]OCCOC(F)(F)F + [H] (hydrogen atom), 86.5
C-O: [O]O + [CH2]COC(F)(F)F, 70.1
O-O: [OH] (hydroxyl radical) + [O]CCOC(F)(F)F, 44.8

**C[Si](C)(C)C1=NOCC1**

C-Si: C[Si](C)C + [C]1=NOCC1, 106.6
C-H: [CH2][Si](C)(C)C1=NOCC1 + [H] (hydrogen atom), 101.4
C-H: C[Si](C)(C)C1=NO[CH]C1 + [H] (hydrogen atom), 93.0
C-Si: [CH3] (methyl radical) + C[Si](C)C1=NOCC1, 91.7
C-H: C[Si](C)(C)C1=NOC[CH]1 + [H] (hydrogen atom), 83.3